# Computed conformers (gas phase, atoms numbered as in the SMILES, hydrogens last, ±0.1 kcal/mol)

## Cc1ccc(C(=O)CCC(=O)P(C)C)cc1

conformer: shape, ΔE (kcal/mol)
1: C4-C5-C6-O7 -179°; C5-C6-C8-C9 178°; C6-C8-C9-C10 -66°; C8-C9-C10-O11 -28°; C9-C10-P12-C13 -159°, 0.00
2: C4-C5-C6-O7 -2°; C5-C6-C8-C9 179°; C6-C8-C9-C10 -67°; C8-C9-C10-O11 -28°; C9-C10-P12-C13 -165°, 0.02
3: C4-C5-C6-O7 -1°; C5-C6-C8-C9 180°; C6-C8-C9-C10 66°; C8-C9-C10-O11 30°; C9-C10-P12-C13 58°, 0.02
4: C4-C5-C6-O7 0°; C5-C6-C8-C9 -180°; C6-C8-C9-C10 175°; C8-C9-C10-O11 -10°; C9-C10-P12-C13 48°, 1.45
5: C4-C5-C6-O7 -2°; C5-C6-C8-C9 -179°; C6-C8-C9-C10 -176°; C8-C9-C10-O11 11°; C9-C10-P12-C13 -154°, 1.49

## N#CC(=O)CCC(=O)C(=O)O

1: C2-C3-C5-C6 176°; C3-C5-C6-C7 -67°; C5-C6-C7-O8 -8°; C6-C7-C9-O10 1°; C7-C9-O11-H16 0°; hydrogen bond O11-H···O8 2.05 Å, 0.00
2: C2-C3-C5-C6 170°; C3-C5-C6-C7 46°; C5-C6-C7-O8 -142°; C6-C7-C9-O10 3°; C7-C9-O11-H16 -1°; hydrogen bond O11-H···O8 2.02 Å, 1.24
3: C2-C3-C5-C6 -180°; C3-C5-C6-C7 -180°; C5-C6-C7-O8 -1°; C6-C7-C9-O10 0°; C7-C9-O11-H16 0°; hydrogen bond O11-H···O8 2.04 Å, 1.31
4: C2-C3-C5-C6 32°; C3-C5-C6-C7 58°; C5-C6-C7-O8 -9°; C6-C7-C9-O10 -3°; C7-C9-O11-H16 0°; hydrogen bond O11-H···O8 2.06 Å, 1.68

16
N#CC(=O)CCC(=O)C(=O)O conformer 1, 0.00 kcal/mol
N 2.3986 -1.6263 -3.2899
C 1.5950 -1.4098 -2.4860
C 0.6127 -1.1324 -1.4177
O -0.5665 -1.2453 -1.6315
C 1.2123 -0.7348 -0.0965
C 0.1449 -0.3783 0.9157
C -0.5833 0.8754 0.5381
O -0.2655 1.6076 -0.3723
C -1.7994 1.2546 1.3942
O -2.1495 0.6036 2.3369
O -2.3981 2.3684 0.9850
H 1.8249 -1.5694 0.2510
H 1.8943 0.0977 -0.2771
H 0.5766 -0.2223 1.9061
H -0.5910 -1.1731 1.0337
H -1.9059 2.6844 0.2103

16
N#CC(=O)CCC(=O)C(=O)O conformer 2, 1.24 kcal/mol
N 2.1320 3.2650 1.3517
C 1.6856 2.3350 0.8277
C 1.0753 1.1725 0.1547
O 1.7583 0.2338 -0.1727
C -0.4077 1.2531 -0.0503
C -0.9261 0.1404 -0.9542
C -0.4240 -1.2499 -0.6650
O -0.1628 -2.0523 -1.5317
C -0.3326 -1.7229 0.7942
O -0.6983 -1.0553 1.7231
O 0.1640 -2.9461 0.9085
H -0.8599 1.2096 0.9415
H -0.6484 2.2316 -0.4687
H -2.0143 0.1048 -0.8667
H -0.6851 0.3364 -1.9970
H 0.3441 -3.2558 0.0050

16
N#CC(=O)CCC(=O)C(=O)O conformer 3, 1.31 kcal/mol
N 4.2850 -0.0210 1.8181
C 3.1285 -0.0480 1.7947
C 1.6513 -0.0781 1.7200
O 0.9974 -0.1622 2.7272
C 1.0930 0.0035 0.3286
C -0.4201 -0.0239 0.3253
C -0.9759 0.0496 -1.0606
O -0.3128 0.1367 -2.0708
C -2.5064 0.0133 -1.1929
O -3.2322 -0.0706 -0.2440
O -2.9211 0.0849 -2.4542
H 1.5138 -0.8200 -0.2531
H 1.4823 0.9106 -0.1395
H -0.8430 0.7991 0.9047
H -0.8135 -0.9221 0.8044
H -2.1264 0.1482 -3.0079

16
N#CC(=O)CCC(=O)C(=O)O conformer 4, 1.68 kcal/mol
N 1.4427 -2.1364 -1.6297
C 0.4893 -1.4976 -1.7792
C -0.7451 -0.6829 -1.8863
O -1.1214 -0.3006 -2.9613
C -1.4844 -0.4503 -0.5909
C -0.6067 -0.3766 0.6485
C 0.4157 0.7122 0.5475
O 0.6377 1.3390 -0.4654
C 1.2315 1.0325 1.8070
O 1.0396 0.4783 2.8513
O 2.1456 1.9766 1.6115
H -2.1865 -1.2801 -0.4826
H -2.0671 0.4583 -0.7279
H -0.0679 -1.3107 0.8293
H -1.2024 -0.2117 1.5459
H 2.0793 2.2499 0.6826

## N#CC(=O)CCC(=O)C1CCC1

1: C2-C3-C5-C6 -175°; C3-C5-C6-C7 67°; C5-C6-C7-O8 15°; C6-C7-C9-C10 -178°, 0.00
2: C2-C3-C5-C6 165°; C3-C5-C6-C7 -68°; C5-C6-C7-O8 -1°; C6-C7-C9-C10 -176°, 0.56
3: C2-C3-C5-C6 -174°; C3-C5-C6-C7 67°; C5-C6-C7-O8 17°; C6-C7-C9-C10 -64°, 0.60
4: C2-C3-C5-C6 -32°; C3-C5-C6-C7 -57°; C5-C6-C7-O8 7°; C6-C7-C9-C10 179°, 1.29

## N#CC(=O)CCC(=O)CN

1: C2-C3-C5-C6 -176°; C3-C5-C6-C7 66°; C5-C6-C7-O8 20°; C6-C7-C9-N10 -175°; C7-C9-N10-H17 -56°, 0.00
2: C2-C3-C5-C6 -175°; C3-C5-C6-C7 66°; C5-C6-C7-O8 19°; C6-C7-C9-N10 -163°; C7-C9-N10-H17 -30°, 0.52
3: C2-C3-C5-C6 -179°; C3-C5-C6-C7 -178°; C5-C6-C7-O8 2°; C6-C7-C9-N10 -177°; C7-C9-N10-H17 59°, 1.29

18
N#CC(=O)CCC(=O)CN conformer 1, 0.00 kcal/mol
N 0.7656 -1.8050 4.2352
C 0.8231 -1.4345 3.1406
C 0.8996 -0.9104 1.7602
O 1.2468 -1.6311 0.8596
C 0.5406 0.5410 1.6109
C 0.5464 0.9585 0.1553
C -0.5480 0.2594 -0.6289
O -1.5065 -0.2307 -0.0759
C -0.3769 0.2211 -2.1348
N -1.4715 -0.3469 -2.8857
H -0.4424 0.6863 2.0609
H 1.2505 1.1199 2.2059
H 1.5108 0.7563 -0.3108
H 0.3724 2.0337 0.0738
H -0.1756 1.2386 -2.4803
H 0.5379 -0.3438 -2.3325
H -1.6536 -1.2854 -2.5544
H -2.3191 0.1728 -2.6990

18
N#CC(=O)CCC(=O)CN conformer 2, 0.52 kcal/mol
N 2.9281 2.2276 2.8786
C 2.4022 1.7046 1.9906
C 1.7024 1.0751 0.8504
O 2.2105 0.1515 0.2673
C 0.3766 1.6886 0.4995
C -0.3222 0.9007 -0.5881
C -0.7181 -0.4786 -0.1057
O -0.8048 -0.7360 1.0740
C -0.9843 -1.5137 -1.1676
N -1.7109 -2.6399 -0.6230
H -0.2241 1.7243 1.4093
H 0.5606 2.7229 0.2001
H 0.3020 0.8065 -1.4768
H -1.2370 1.4131 -0.8933
H 0.0069 -1.7582 -1.5750
H -1.5431 -1.0415 -1.9800
H -1.4588 -2.7538 0.3507
H -1.4860 -3.4932 -1.1109

18
N#CC(=O)CCC(=O)CN conformer 3, 1.29 kcal/mol
N 1.7756 3.8052 -2.8017
C 1.5569 2.7080 -2.5060
C 1.2612 1.3164 -2.0959
O 1.6103 0.4000 -2.7960
C 0.5237 1.1866 -0.7970
C 0.2662 -0.2578 -0.4254
C -0.5271 -0.3848 0.8556
O -0.9321 0.5833 1.4593
C -0.7882 -1.8006 1.3429
N -1.6023 -1.9212 2.5296
H -0.4088 1.7500 -0.8789
H 1.0973 1.7060 -0.0261
H 1.2034 -0.8078 -0.3190
H -0.2779 -0.7700 -1.2218
H -1.2449 -2.3598 0.5231
H 0.1828 -2.2727 1.5137
H -2.5069 -1.4993 2.3646
H -1.1891 -1.3815 3.2790

## N#CC(=O)CCC(=O)F

1: C2-C3-C5-C6 -174°; C3-C5-C6-C7 70°; C5-C6-C7-O8 6°, 0.00
2: C2-C3-C5-C6 179°; C3-C5-C6-C7 -179°; C5-C6-C7-O8 1°, 0.65
3: C2-C3-C5-C6 -35°; C3-C5-C6-C7 -59°; C5-C6-C7-O8 8°, 1.66
4: C2-C3-C5-C6 -178°; C3-C5-C6-C7 -59°; C5-C6-C7-O8 153°, 1.76

13
N#CC(=O)CCC(=O)F conformer 1, 0.00 kcal/mol
N 3.4834 -0.2529 1.3576
C 2.3680 -0.0018 1.1793
C 0.9359 0.2647 0.9343
O 0.3963 1.2103 1.4469
C 0.2489 -0.7374 0.0460
C -1.1717 -0.3202 -0.2720
C -1.1968 0.8734 -1.1768
O -0.2839 1.4066 -1.7060
F -2.4557 1.3040 -1.3681
H 0.2714 -1.6998 0.5618
H 0.8457 -0.8531 -0.8596
H -1.7122 -1.1234 -0.7724
H -1.7293 -0.0706 0.6290

13
N#CC(=O)CCC(=O)F conformer 2, 0.65 kcal/mol
N -3.0690 -1.3160 -1.9875
C -2.0577 -1.3030 -1.4253
C -0.7722 -1.2419 -0.6975
O -0.1214 -2.2416 -0.5338
C -0.3917 0.1257 -0.2098
C 0.9258 0.1079 0.5374
C 1.2811 1.4693 1.0439
O 0.6717 2.4770 0.9359
F 2.4594 1.4425 1.6937
H -1.2029 0.5018 0.4173
H -0.3580 0.7978 -1.0700
H 0.8936 -0.5730 1.3880
H 1.7414 -0.2466 -0.0925

13
N#CC(=O)CCC(=O)F conformer 3, 1.66 kcal/mol
N -0.3106 1.5950 -2.3576
C -0.5351 0.5796 -1.8493
C -0.8274 -0.6757 -1.1172
O -1.0814 -1.6822 -1.7215
C -0.8454 -0.5551 0.3876
C 0.1570 0.4365 0.9581
C 1.5601 0.0781 0.5780
O 1.9088 -0.7656 -0.1751
F 2.4513 0.8628 1.2031
H -0.6891 -1.5567 0.7816
H -1.8548 -0.2402 0.6619
H 0.0924 0.4702 2.0445
H -0.0258 1.4534 0.6061

13
N#CC(=O)CCC(=O)F conformer 4, 1.76 kcal/mol
N 1.8450 -2.0845 2.5050
C 1.3712 -1.2327 1.8815
C 0.7678 -0.1824 1.0361
O 0.6641 0.9458 1.4427
C 0.3161 -0.6404 -0.3220
C -0.2531 0.5020 -1.1435
C -1.4332 1.1924 -0.5212
O -1.7870 2.3062 -0.6742
F -2.1539 0.3390 0.2471
H 1.1727 -1.0910 -0.8269
H -0.4117 -1.4405 -0.1783
H -0.5903 0.1179 -2.1073
H 0.4922 1.2683 -1.3390

## N#CC(=O)CCC(=O)S

1: C2-C3-C5-C6 -173°; C3-C5-C6-C7 68°; C5-C6-C7-O8 12°; C6-C7-S9-H14 -177°, 0.00
2: C2-C3-C5-C6 180°; C3-C5-C6-C7 -178°; C5-C6-C7-O8 3°; C6-C7-S9-H14 -179°, 0.85
3: C2-C3-C5-C6 -169°; C3-C5-C6-C7 69°; C5-C6-C7-O8 3°; C6-C7-S9-H14 2°, 0.97
4: C2-C3-C5-C6 -34°; C3-C5-C6-C7 -59°; C5-C6-C7-O8 17°; C6-C7-S9-H14 -176°, 1.08

14
N#CC(=O)CCC(=O)S conformer 1, 0.00 kcal/mol
N 1.2399 -1.9795 3.2410
C 0.6158 -1.4712 2.4097
C -0.1511 -0.8523 1.3074
O -1.2301 -0.3628 1.5196
C 0.5127 -0.9234 -0.0397
C -0.2495 -0.1320 -1.0821
C -0.1702 1.3550 -0.8030
O 0.5853 1.8392 -0.0016
S -1.2836 2.3147 -1.8044
H 1.5346 -0.5586 0.0695
H 0.5816 -1.9783 -0.3155
H -1.2973 -0.4286 -1.1190
H 0.1726 -0.3048 -2.0731
H -0.8607 3.4826 -1.3087

14
N#CC(=O)CCC(=O)S conformer 2, 0.85 kcal/mol
N 3.6818 -2.0195 -0.3932
C 2.6233 -1.7659 -0.0005
C 1.2666 -1.4141 0.4746
O 0.7347 -2.0842 1.3225
C 0.6657 -0.2068 -0.1816
C -0.7217 0.0924 0.3478
C -1.3313 1.2830 -0.3572
O -0.7963 1.8782 -1.2554
S -2.9390 1.7173 0.2794
H 0.6543 -0.3748 -1.2607
H 1.3441 0.6364 -0.0334
H -1.3841 -0.7644 0.2158
H -0.7013 0.2910 1.4202
H -3.0969 2.7314 -0.5782

14
N#CC(=O)CCC(=O)S conformer 3, 0.97 kcal/mol
N -2.3582 -3.2228 0.2086
C -1.6973 -2.3044 0.4505
C -0.8814 -1.1014 0.7188
O -0.3004 -0.9838 1.7661
C -0.8914 -0.0738 -0.3800
C 0.1679 0.9873 -0.1628
C 1.5540 0.4037 -0.3525
O 1.7452 -0.7340 -0.6942
S 2.9388 1.4817 -0.0749
H -1.8913 0.3671 -0.3980
H -0.7535 -0.5878 -1.3309
H 0.1013 1.4067 0.8409
H 0.0418 1.8060 -0.8719
H 2.2245 2.5554 0.2805

14
N#CC(=O)CCC(=O)S conformer 4, 1.08 kcal/mol
N -2.6510 0.3003 -1.2740
C -1.6272 0.8250 -1.1484
C -0.2771 1.4252 -1.0200
O -0.1391 2.6164 -1.0938
C 0.8600 0.4408 -0.8958
C 0.5225 -0.8310 -0.1317
C 0.0603 -0.5115 1.2730
O -0.2937 0.5921 1.6022
S 0.0631 -1.9095 2.3663
H 1.6871 0.9789 -0.4379
H 1.1539 0.1787 -1.9150
H 1.3848 -1.4959 -0.0934
H -0.2823 -1.3867 -0.6190
H -0.4615 -1.2228 3.3875